**Conformers of OC[C@H]1CNCCO1 (computed, isolated molecules, atoms numbered as in the SMILES, hydrogens last, from a machine-learned potential, ±0.4 kJ/mol)**

conformer: shape, energy above the lowest (kJ/mol)
- 1: H9-O1-C2-C3 49°; O1-C2-C3-C4 180°; C2 on C3 equatorial, 0.0
- 2: H9-O1-C2-C3 -52°; O1-C2-C3-C4 -62°; C2 on C3 equatorial, 4.3
- 3: H9-O1-C2-C3 69°; O1-C2-C3-C4 64°; C2 on C3 equatorial, 8.5
- 4: H9-O1-C2-C3 176°; O1-C2-C3-C4 62°; C2 on C3 equatorial, 8.7
- 5: H9-O1-C2-C3 75°; O1-C2-C3-C4 64°; C2 on C3 equatorial, 12.5